Bond dissociation enthalpies, calculated (gas phase, 298.15 K, ±0.02 eV)

O=C(O)C1CCCC(Cl)C1

bond: radicals formed, bond dissociation enthalpy (eV)
- O-H: [O]C(=O)C1CCCC(Cl)C1 + hydrogen atom ([H]), 4.758
- C-O: O=[C]C1CCCC(Cl)C1 + hydroxyl radical ([OH]), 4.743
- C-H: O=C(O)C1[CH]CCC(Cl)C1 + hydrogen atom ([H]), 4.325
- C-H: O=C(O)C1C[CH]CC(Cl)C1 + hydrogen atom ([H]), 4.314
- C-H: O=C(O)C1[CH]C(Cl)CCC1 + hydrogen atom ([H]), 4.297
- C-H: O=C(O)C1CC[CH]C(Cl)C1 + hydrogen atom ([H]), 4.263
- C-H: O=C(O)C1CCC[C](Cl)C1 + hydrogen atom ([H]), 4.198
- C-H: O=C(O)[C]1CCCC(Cl)C1 + hydrogen atom ([H]), 3.972
- C-C: O=[C]O + ClC1C[CH]CCC1, 3.969
- C-Cl: O=C(O)C1C[CH]CCC1 + chlorine atom ([Cl]), 3.727

CC(C)c1nc(O)cs1

- C-H: CC(C)c1nc(O)[c]s1 + hydrogen atom ([H]), 5.226
- C-O: CC(C)c1n[c]cs1 + hydroxyl radical ([OH]), 4.999
- C-C: isopropyl radical (C[CH]C) + Oc1cs[c]n1, 4.508
- C-H: [CH2]C(C)c1nc(O)cs1 + hydrogen atom ([H]), 4.420
- O-H: CC(C)c1nc([O])cs1 + hydrogen atom ([H]), 3.630
- C-H: C[C](C)c1nc(O)cs1 + hydrogen atom ([H]), 3.526
- C-C: methyl radical ([CH3]) + C[CH]c1nc(O)cs1, 3.183

CC(=O)OCC(C)N(C)C

- C-H: [CH2]C(COC(C)=O)N(C)C + hydrogen atom ([H]), 4.397
- C-H: [CH2]C(=O)OCC(C)N(C)C + hydrogen atom ([H]), 4.283
- C-H: CC(=O)O[CH]C(C)N(C)C + hydrogen atom ([H]), 4.240
- C-O: acetyl radical (C[C]=O) + CC(C[O])N(C)C, 4.177
- C-C: methyl radical ([CH3]) + CC(CO[C]=O)N(C)C, 4.031
- C-H: [CH2]N(C)C(C)COC(C)=O + hydrogen atom ([H]), 4.014
- C-H: C[C](COC(C)=O)N(C)C + hydrogen atom ([H]), 3.889
- C-O: CC([O])=O + [CH2]C(C)N(C)C, 3.839
- C-C: [CH2]OC(C)=O + C[CH]N(C)C, 3.472
- C-C: CC(=O)OC[CH]N(C)C + methyl radical ([CH3]), 3.415
- C-N: C[CH]COC(C)=O + C[N]C, 3.347
- C-N: C[N]C(C)COC(C)=O + methyl radical ([CH3]), 3.326